# Conformers (calculated, gas phase, atoms numbered as in the SMILES, hydrogens last, from a machine-learned potential, ±0.004 eV)

## COC(=O)C1=CCC[C@@H]1C(F)(F)F

conformer	shape	energy above the lowest (eV)
1	C1-O2-C3-O4 1°; O2-C3-C5-C6 16°; C8-C9-C10-F11 69°	0.000
2	C1-O2-C3-O4 2°; O2-C3-C5-C6 -166°; C8-C9-C10-F11 -51°	0.007

## COCC(C=O)(OC)OC

conformer	shape	energy above the lowest (eV)
1	C1-O2-C3-C4 -175°; O2-C3-C4-C5 61°; C3-C4-C5-O6 73°; C3-C4-O7-C8 -53°; C3-C4-O9-C10 -175°	0.000
2	C1-O2-C3-C4 -176°; O2-C3-C4-C5 64°; C3-C4-C5-O6 -135°; C3-C4-O7-C8 178°; C3-C4-O9-C10 -51°	0.100
3	C1-O2-C3-C4 68°; O2-C3-C4-C5 -87°; C3-C4-C5-O6 121°; C3-C4-O7-C8 -180°; C3-C4-O9-C10 55°	0.115
4	C1-O2-C3-C4 178°; O2-C3-C4-C5 -167°; C3-C4-C5-O6 25°; C3-C4-O7-C8 -45°; C3-C4-O9-C10 -64°	0.124
5	C1-O2-C3-C4 -177°; O2-C3-C4-C5 45°; C3-C4-C5-O6 -139°; C3-C4-O7-C8 172°; C3-C4-O9-C10 58°	0.129

## OCC/C(=N/OC(F)(F)F)[C@@]12CNCO[C@@H]1[C@H](OC(F)(F)F)C2

conformer	shape	energy above the lowest (eV)
1	H24-O1-C2-C3 69°; O1-C2-C3-C4 -68°; C2-C3-C4-N5 7°; C4-N5-O6-C7 -174°; N5-O6-C7-F8 60°; hydrogen bond O1-H···N5 2.21 Å	0.000
2	H24-O1-C2-C3 90°; O1-C2-C3-C4 64°; C2-C3-C4-N5 73°; C4-N5-O6-C7 -179°; N5-O6-C7-F8 -61°	0.039
3	H24-O1-C2-C3 -45°; O1-C2-C3-C4 71°; C2-C3-C4-N5 -68°; C4-N5-O6-C7 179°; N5-O6-C7-F8 179°; hydrogen bond O1-H···N5 2.14 Å	0.089
4	H24-O1-C2-C3 -179°; O1-C2-C3-C4 -179°; C2-C3-C4-N5 -11°; C4-N5-O6-C7 -179°; N5-O6-C7-F8 -60°; hydrogen bond N13-H···O18 2.23 Å	0.111
5	H24-O1-C2-C3 172°; O1-C2-C3-C4 -59°; C2-C3-C4-N5 -75°; C4-N5-O6-C7 -178°; N5-O6-C7-F8 62°; hydrogen bond N13-H···O18 2.25 Å	0.114

## OCC/C(=N\OC(F)(F)F)[C@@]12CNCO[C@@H]1[C@@H](OC(F)(F)F)C2

conformer	shape	energy above the lowest (eV)
1	H24-O1-C2-C3 -154°; O1-C2-C3-C4 72°; C2-C3-C4-N5 78°; C4-N5-O6-C7 176°; N5-O6-C7-F8 61°; C4 on C11 axial; C23 on C11 axial; C17 on C16 axial; hydrogen bond N13-H···O1 2.15 Å	0.000
2	H24-O1-C2-C3 -169°; O1-C2-C3-C4 -169°; C2-C3-C4-N5 -78°; C4-N5-O6-C7 -178°; N5-O6-C7-F8 60°; C4 on C11 axial; C23 on C11 axial; C17 on C16 axial	0.005
3	H24-O1-C2-C3 -78°; O1-C2-C3-C4 -65°; C2-C3-C4-N5 -74°; C4-N5-O6-C7 -175°; N5-O6-C7-F8 -61°	0.011
4	H24-O1-C2-C3 50°; O1-C2-C3-C4 40°; C2-C3-C4-N5 -89°; C4-N5-O6-C7 -174°; N5-O6-C7-F8 62°; hydrogen bond O1-H···O6 2.28 Å	0.046
5	H24-O1-C2-C3 59°; O1-C2-C3-C4 -66°; C2-C3-C4-N5 101°; C4-N5-O6-C7 180°; N5-O6-C7-F8 -180°; C4 on C11 axial; C23 on C11 axial; C17 on C16 axial	0.076

## OCCc1ccnc(F)n1

conformer	shape	energy above the lowest (eV)
1	H11-O1-C2-C3 -62°; O1-C2-C3-C4 71°; C2-C3-C4-C5 153°; hydrogen bond O1-H···N10 2.11 Å	0.000
2	H11-O1-C2-C3 -173°; O1-C2-C3-C4 64°; C2-C3-C4-C5 -109°	0.062
3	H11-O1-C2-C3 76°; O1-C2-C3-C4 -65°; C2-C3-C4-C5 101°	0.072
4	H11-O1-C2-C3 -176°; O1-C2-C3-C4 179°; C2-C3-C4-C5 114°	0.103
5	H11-O1-C2-C3 72°; O1-C2-C3-C4 -180°; C2-C3-C4-C5 -103°	0.103

## CC/C=C/C=C/CF

conformer	shape	energy above the lowest (eV)
1	C1-C2-C3-C4 120°; C3-C4-C5-C6 -179°; C5-C6-C7-F8 121°	0.000
2	C1-C2-C3-C4 1°; C3-C4-C5-C6 -178°; C5-C6-C7-F8 120°	0.004
3	C1-C2-C3-C4 120°; C3-C4-C5-C6 -33°; C5-C6-C7-F8 122°	0.124
4	C1-C2-C3-C4 119°; C3-C4-C5-C6 33°; C5-C6-C7-F8 117°	0.134